# Heats of reaction, calculated (isolated molecules, 298.15 K, machine-learned potential, ±0.7 kcal/mol)

| reaction | reaction enthalpy (kcal/mol) |
| --- | --- |
| CSC(N)C(=O)OCO + ClCl -> CSC(N)(Cl)C(=O)OCO + Cl | -27.3 |
| CSC(N)C(=O)OCO + C -> CSC(C)N + O=COCO | 7.9 |
| CSC(N)C(=O)OCO + OO -> CS(=O)C(N)C(=O)OCO + O | -51.7 |
| CSC(N)C(=O)OCO + C -> CC(=O)OCO + CSCN | 3.3 |
| CSC(N)C(=O)OCO + O -> CSC(N)C(=O)O + OCO | 3.6 |
| CSC(N)C(=O)OCO -> CSC(N)C(=O)OC=O + [H][H] | 15.9 |
| CSC(N)C(=O)OCO + ClCl -> CSC(N)C(=O)OC(O)Cl + Cl | -29.1 |
| CSC(N)C(=O)OCS(C)(=O)=O + O -> CS(=O)(=O)CO + CSC(N)C(=O)O | 1.4 |
| CSC(N)C(=O)OCS(C)(=O)=O + ClCl -> CSC(N)C(=O)OC(Cl)S(C)(=O)=O + Cl | -24.2 |
| CSC(N)C(=O)OCS(C)(=O)=O + C -> CS(=O)(=O)COC=O + CSC(C)N | 10.3 |
| CSC(N)C(=O)OCS(C)(=O)=O + C -> CC(=O)OCS(C)(=O)=O + CSCN | 5.1 |
| CSC(N)C(=O)OCS(C)(=O)=O + OO -> CS(=O)C(N)C(=O)OCS(C)(=O)=O + O | -52.6 |
| CSC(N)C(=O)OCS(C)(=O)=O + ClCl -> CSC(N)C(=O)OCS(=O)(=O)CCl + Cl | -21.1 |
| CSC(N)C(=O)OC[N+](=O)[O-] + ClCl -> CSC(N)(Cl)C(=O)OC[N+](=O)[O-] + Cl | -27.2 |
| CSC(N)C(=O)OC[N+](=O)[O-] + 3 [H][H] -> CSC(N)C(=O)OCN + 2 O | -112.6 |
| CSC(N)C(=O)OC[N+](=O)[O-] + O -> CSC(N)C(=O)O + O=[N+]([O-])CO | -1.2 |
| CSC(N)C(=O)OC[N+](=O)[O-] + C -> CSC(C)N + O=COC[N+](=O)[O-] | 7.2 |
| CSC(N)C(=O)OC[N+](=O)[O-] + ClCl -> NC(SCCl)C(=O)OC[N+](=O)[O-] + Cl | -27.3 |
| CSC(N)C(=O)OC[N+](=O)[O-] + C -> CC(=O)OC[N+](=O)[O-] + CSCN | 1.6 |
| CSC(N)C(=O)OC[N+](=O)[O-] + OO -> CS(=O)C(N)C(=O)OC[N+](=O)[O-] + O | -53.2 |
| CSC(N)C(=O)OCc1ccccc1 + C -> CSC(C)N + O=COCc1ccccc1 | 7.9 |
| CSC(N)C(=O)OCc1ccccc1 + ClCl -> CSC(N)C(=O)OCc1ccc(Cl)cc1 + Cl | -29.1 |
| CSC(N)C(=O)OCc1ccccc1 + ClCl -> CSC(N)C(=O)OCc1ccccc1Cl + Cl | -29.2 |
| CSC(N)C(=O)OCc1ccccc1 + O[N+](=O)[O-] -> CSC(N)C(=O)OCc1ccccc1[N+](=O)[O-] + O | -28.1 |
| CSC(N)C(=O)OCc1ccccc1 + ClCl -> NC(SCCl)C(=O)OCc1ccccc1 + Cl | -26.6 |
| CSC(N)C(=O)OCc1ccccc1 + OO -> CS(=O)C(N)C(=O)OCc1ccccc1 + O | -52.8 |
| CSC(N)C(=O)OCc1ccccc1 + C -> CC(=O)OCc1ccccc1 + CSCN | 3.7 |
| CSC(N)C(=O)OCc1ccccc1 + O[N+](=O)[O-] -> CSC(N)C(=O)OCc1ccc([N+](=O)[O-])cc1 + O | -30.0 |
| CSCOC(=O)C(N)Br + C -> CC(N)Br + CSCOC=O | 5.7 |
| CSCOC(=O)C(N)Br + ClCl -> CSC(Cl)OC(=O)C(N)Br + Cl | -27.2 |
| CSCOC(=O)C(N)Br + N -> CSCOC(=O)C(N)N + Br | 3.8 |
| CSCOC(=O)C(N)Br + O -> CSCO + NC(Br)C(=O)O | 2.6 |
| CSCOC(=O)C(N)Br + OO -> CS(=O)COC(=O)C(N)Br + O | -48.1 |
| CSCOC(=O)C(N)Br + C -> CSCOC(C)=O + NCBr | 1.6 |
| CSCOC(=O)C(N)Br + ClCl -> NC(Br)C(=O)OCSCCl + Cl | -27.0 |
| CSCOC(=O)C(N)Br + Cl -> CSCOC(=O)C(N)Cl + Br | 2.9 |
| CSCOC(=O)C(N)C#N + C -> C#N + CSCOC(=O)C(C)N | 3.0 |
| CSCOC(=O)C(N)C#N + O -> CSCOC(=O)C(N)C(N)=O | -24.0 |
| CSCOC(=O)C(N)C#N + OO -> CS(=O)COC(=O)C(N)C#N + O | -47.8 |
| CSCOC(=O)C(N)C#N + O -> CSCO + N#CC(N)C(=O)O | 3.5 |
| CSCOC(=O)C(N)C#N + ClCl -> CSC(Cl)OC(=O)C(N)C#N + Cl | -26.1 |
| CSCOC(=O)C(N)C#N + C -> CC#N + CSCOC(=O)CN | -2.2 |
| CSCOC(=O)C(N)C#N + ClCl -> N#CC(N)C(=O)OCSCCl + Cl | -27.0 |